Calculated enthalpies of isomers (isolated molecules, 298.15 K, from a machine-learned potential, ±1.1 kJ/mol):

C4H4F3NO

isomer                 relative enthalpy (kJ/mol)
O=CN1C[C@@H]1C(F)(F)F  0.0
N[C@@H]1C=C1OC(F)(F)F  153.2

C12H12ClNO3

isomer                                  relative enthalpy (kJ/mol)
CC(=O)N[C@@H](O)/C=C/C(=O)c1ccc(Cl)cc1  0.0
CC(=O)N[C@@H](O)/C=C\C(=O)c1ccc(Cl)cc1  4.0

C8H14O4S

isomer                                 relative enthalpy (kJ/mol)
C[C@@H](C[C@@H]1CO1)OC(=O)C[S@@](C)=O  0.0
C[C@@H](C[C@@H]1CO1)OC(=O)C[S@](C)=O   6.8
C[C@@H](C[C@H]1CO1)OC(=O)C[S@@](C)=O   8.1
C[C@@H](C[C@H]1CO1)OC(=O)C[S@](C)=O    10.2